Computed conformers of CC(=O)c1ccoc1 (gas phase, atoms numbered as in the SMILES, hydrogens last, machine-learned potential, ±0.1 kcal/mol):

conformer,shape,energy above the lowest (kcal/mol)
1,C1-C2-C4-C5 -179°,0.00
2,C1-C2-C4-C5 -1°,0.74